**Deprotonation enthalpy by substituent (calculated, isolated molecules, 298.15 K, ±0.5 kcal/mol)**

| substituent | molecule | product | deprotonation enthalpy (kcal/mol) |
| --- | --- | --- | --- |
| nitro | N#CCC#CC[N+](=O)[O-] | N#CCC#C[CH-][N+](=O)[O-] | 333.5 |
| formyl | N#CCC#CCC=O | N#CCC#C[CH-]C=O | 339.2 |
| methylsulfonyl | CS(=O)(=O)CC#CCC#N | CS(=O)(=O)[CH-]C#CCC#N | 342.2 |
| acetyl | CC(=O)CC#CCC#N | CC(=O)[CH-]C#CCC#N | 342.7 |
| carboxy | N#CCC#CCC(=O)O | N#CCC#C[CH-]C(=O)O | 343.6 |
| methoxycarbonyl | COC(=O)CC#CCC#N | COC(=O)[CH-]C#CCC#N | 346.1 |
| carbamoyl | N#CCC#CCC(N)=O | N#CCC#C[CH-]C(N)=O | 347.6 |